Geometry (calculated, isolated molecules, Å, at the energy minimum):

**N[C@H]1C[C@H](NOCCO)CCCS1, C8H18N2O2S**

31
C8H18N2O2S
N 0.928 1.491 1.942
C 1.040 0.495 0.889
C 0.302 0.983 -0.348
C -0.184 -0.122 -1.297
N -1.586 -0.420 -0.973
O -1.593 -1.080 0.308
C -2.777 -0.716 1.009
C -2.746 0.675 1.603
O -1.830 0.786 2.671
C 0.692 -1.377 -1.319
C 2.097 -1.184 -1.880
C 2.882 -0.028 -1.266
S 2.810 0.086 0.539
H 1.367 2.357 1.651
H 1.417 1.183 2.774
H 0.566 -0.408 1.262
H -0.579 1.526 -0.009
H 0.921 1.706 -0.879
H -0.236 0.290 -2.310
H -1.890 -1.154 -1.611
H -3.641 -0.821 0.347
H -2.852 -1.447 1.814
H -2.548 1.407 0.817
H -3.742 0.886 2.000
H -0.986 1.146 2.360
H 0.182 -2.135 -1.920
H 0.758 -1.785 -0.311
H 2.046 -1.015 -2.960
H 2.653 -2.110 -1.729
H 2.580 0.925 -1.696
H 3.945 -0.141 -1.477

Rotational constants (GHz): 1.073, 0.513, 0.385

**O=C(COC(F)(F)F)SCS, C4H5F3O2S2**

16
C4H5F3O2S2
O -0.093 -1.967 -0.209
C -0.173 -0.778 -0.005
C 0.575 -0.160 1.156
O 0.114 1.172 1.367
C 0.992 1.986 1.974
F 0.411 3.152 2.161
F 1.386 1.507 3.158
F 2.097 2.172 1.248
S -1.075 0.343 -1.013
C -1.641 -0.856 -2.239
S -0.410 -1.392 -3.442
H 0.406 -0.767 2.043
H 1.636 -0.169 0.904
H -2.056 -1.713 -1.718
H -2.429 -0.354 -2.795
H 0.258 -2.177 -2.591

Rotational constants (GHz): 1.991, 0.343, 0.329